# Geometry (calculated, gas phase, Å, at the energy minimum)

49
C16H28N2S2Si
H 4.3861 1.4864 2.8667
H -1.3788 2.2948 -0.5264
H 2.3900 -1.0348 -1.1699
H 4.7647 -0.7050 0.0808
H -2.1934 0.8587 2.9490
H -3.4361 1.5065 -1.9301
C -1.2714 -0.0649 1.2579
C 2.4451 1.1127 -1.2724
H -3.6515 -2.1119 -5.7302
C -2.4871 2.2240 1.3208
C -1.2962 -2.5033 -1.4210
H -0.8549 -3.4820 -1.5636
H 0.8229 -0.2862 -1.4011
N -2.6666 -0.7393 -2.2160
H -2.8274 3.2779 -0.5147
H -2.9451 -0.6854 -4.9295
C -2.4201 2.3157 -0.2019
C 2.5172 -1.0998 3.3818
C 4.4127 -1.1950 0.9895
H 2.5359 1.1781 -2.3561
H -4.1352 1.0182 -0.4063
N -1.0712 -1.8892 -0.2741
C 1.5049 -0.3166 0.6418
H 2.7375 2.0640 2.6265
H 1.6570 -0.6028 3.8322
H 3.4479 1.1912 -0.8520
C 3.5482 1.4978 2.1668
H 1.0557 -1.2969 0.8285
H -1.0895 -0.9143 1.9167
H -3.3138 0.2712 1.7394
C -2.0914 -1.9159 -2.4116
H -3.4364 2.6377 1.6687
H 3.8677 2.0325 1.2727
H 4.1050 -2.2083 0.7255
H 1.8681 1.9718 -0.9290
S -2.3282 -2.7776 -3.9215
C -2.4458 -0.1035 -1.0521
C -2.3687 0.8035 1.8741
H 3.3339 -1.0810 4.1052
H -4.3439 -1.5028 -4.2051
C -3.1836 1.2044 -0.9151
C 1.7689 -0.1879 -0.8632
H 2.2516 -2.1431 3.2043
H -1.7005 2.8481 1.7477
C -3.4304 -1.6438 -4.7741
S 0.2923 0.8951 1.2510
Si 3.0093 -0.2522 1.7925
C -1.6142 -0.6728 -0.0768
H 5.2593 -1.2740 1.6738
SMILES: CC[C@H](S[C@H]1CCCCc2nc(SC)cnc21)[Si](C)(C)C

34
C15H18O
H -0.8698 0.9912 0.1819
C 4.9742 1.2026 1.7414
H 5.6357 -2.0925 1.3638
H 1.3129 -1.8425 0.0162
C 3.5975 1.1680 1.5562
H -4.8292 -1.1137 -2.1316
C -2.3389 0.7512 -2.2892
H 3.2054 -2.1581 1.0692
O -0.5104 -1.0320 0.1694
C 2.9335 -0.0322 1.2852
H -2.4023 -1.2910 -1.5887
H -3.5389 0.0968 2.0703
C -1.2858 0.0753 0.6164
H -4.7362 -0.1483 0.6837
H -1.3276 0.6487 -2.6760
H 6.7895 0.0549 1.8058
C -3.5230 0.3995 -3.2151
C 5.7187 0.0320 1.6628
H -4.8482 0.5425 -1.4883
C 5.0693 -1.1728 1.4094
H -2.4642 1.7434 -1.8540
C -4.2407 -0.2101 -1.9908
H -3.2426 -0.3702 -3.9321
C 0.8151 -0.9743 0.4242
H 5.4640 2.1444 1.9454
H 3.0252 2.0851 1.6116
C 3.6934 -1.2070 1.2320
C -3.7113 -0.0537 1.0133
C -2.8606 -0.3385 -1.3152
H 0.9603 0.8662 1.4342
H -1.2340 0.1508 1.7051
C -2.6955 -0.1208 0.1517
H -4.0171 1.2135 -3.7393
C 1.4818 -0.0083 1.0709
SMILES: C=C(CO/C=C/c1ccccc1)C1CCC1